## Conformers (computed, isolated molecules, atoms numbered as in the SMILES, hydrogens last, ±0.004 eV)

### C=C[C@H](NCCl)C(=O)O

conformer	shape	energy above the lowest (eV)
1	C1-C2-C3-N4 9°; C2-C3-N4-C5 85°; C3-N4-C5-Cl6 63°; C2-C3-C7-O8 129°; C3-C7-O9-H17 -179°	0.000
2	C1-C2-C3-N4 -132°; C2-C3-N4-C5 146°; C3-N4-C5-Cl6 59°; C2-C3-C7-O8 89°; C3-C7-O9-H17 177°	0.078
3	C1-C2-C3-N4 10°; C2-C3-N4-C5 163°; C3-N4-C5-Cl6 -64°; C2-C3-C7-O8 -80°; C3-C7-O9-H17 3°; hydrogen bond O9-H···N4 2.03 Å	0.110
4	C1-C2-C3-N4 -125°; C2-C3-N4-C5 162°; C3-N4-C5-Cl6 -64°; C2-C3-C7-O8 -85°; C3-C7-O9-H17 5°; hydrogen bond O9-H···N4 2.01 Å	0.117
5	C1-C2-C3-N4 -119°; C2-C3-N4-C5 161°; C3-N4-C5-Cl6 -64°; C2-C3-C7-O8 -153°; C3-C7-O9-H17 177°	0.136

### C=C[C@H](NN)C(=O)O

conformer	shape	energy above the lowest (eV)
1	C1-C2-C3-N4 -128°; C2-C3-N4-N5 -177°; C3-N4-N5-H14 -154°; C2-C3-C6-O7 95°; C3-C6-O8-H16 178°	0.000
2	C1-C2-C3-N4 -111°; C2-C3-N4-N5 56°; C3-N4-N5-H14 86°; C2-C3-C6-O7 76°; C3-C6-O8-H16 178°	0.043
3	C1-C2-C3-N4 -3°; C2-C3-N4-N5 75°; C3-N4-N5-H14 87°; C2-C3-C6-O7 -34°; C3-C6-O8-H16 -4°	0.055
4	C1-C2-C3-N4 -98°; C2-C3-N4-N5 73°; C3-N4-N5-H14 -78°; C2-C3-C6-O7 -28°; C3-C6-O8-H16 -6°	0.078
5	C1-C2-C3-N4 -114°; C2-C3-N4-N5 60°; C3-N4-N5-H14 157°; C2-C3-C6-O7 80°; C3-C6-O8-H16 177°	0.079

### C=C[C@H](N[S@](C)=O)C(=O)O

conformer	shape	energy above the lowest (eV)
1	C1-C2-C3-N4 -114°; C2-C3-N4-S5 139°; C3-N4-S5-C6 177°; C2-C3-C8-O9 -6°; C3-C8-O10-H19 0°; hydrogen bond O10-H···O7 1.76 Å	0.000
2	C1-C2-C3-N4 -5°; C2-C3-N4-S5 156°; C3-N4-S5-C6 -180°; C2-C3-C8-O9 -83°; C3-C8-O10-H19 -180°	0.008
3	C1-C2-C3-N4 -114°; C2-C3-N4-S5 66°; C3-N4-S5-C6 173°; C2-C3-C8-O9 -12°; C3-C8-O10-H19 179°	0.032
4	C1-C2-C3-N4 -130°; C2-C3-N4-S5 80°; C3-N4-S5-C6 174°; C2-C3-C8-O9 143°; C3-C8-O10-H19 7°	0.043

### C=C[C@H](N[S@@](C)=O)C(=O)O

conformer	shape	energy above the lowest (eV)
1	C1-C2-C3-N4 -11°; C2-C3-N4-S5 142°; C3-N4-S5-C6 -71°; C2-C3-C8-O9 2°; C3-C8-O10-H19 2°; hydrogen bond O10-H···O7 1.74 Å	0.000
2	C1-C2-C3-N4 -116°; C2-C3-N4-S5 141°; C3-N4-S5-C6 -73°; C2-C3-C8-O9 7°; C3-C8-O10-H19 0°; hydrogen bond O10-H···O7 1.76 Å	0.040
3	C1-C2-C3-N4 125°; C2-C3-N4-S5 -41°; C3-N4-S5-C6 -178°; C2-C3-C8-O9 -92°; C3-C8-O10-H19 -2°; hydrogen bond O10-H···O7 1.72 Å	0.053
4	C1-C2-C3-N4 -6°; C2-C3-N4-S5 160°; C3-N4-S5-C6 -79°; C2-C3-C8-O9 -75°; C3-C8-O10-H19 -179°	0.082
5	C1-C2-C3-N4 -113°; C2-C3-N4-S5 -32°; C3-N4-S5-C6 -175°; C2-C3-C8-O9 -99°; C3-C8-O10-H19 0°; hydrogen bond O10-H···O7 1.75 Å	0.092